Geometry, computed (isolated molecules, Å, at the energy minimum)

N[C@H]1C[C@@H]1CO, C4H9NO

15
N[C@H]1C[C@@H]1CO
N -0.0433 1.1548 1.9576
C -0.3510 0.1354 0.9912
C -1.0328 0.5866 -0.2665
C 0.4177 0.1697 -0.2926
C 0.7830 -1.1121 -0.9756
O 0.9052 -0.9598 -2.3818
H 0.7389 0.8768 2.5348
H -0.8308 1.3141 2.5710
H -0.6266 -0.8514 1.3508
H -1.7584 -0.0807 -0.7109
H -1.2509 1.6402 -0.3427
H 1.1357 0.9732 -0.3777
H 0.0380 -1.8790 -0.7353
H 1.7523 -1.4728 -0.6352
H 0.1230 -0.4950 -2.6871

Rotational constants (GHz): 9.917, 1.898, 1.756

C[C@]12CCS[C@H]1[C@H](CCO)CC[C@@H](OC(F)(F)F)C2, C13H21F3O2S

40
C[C@]12CCS[C@H]1[C@H](CCO)CC[C@@H](OC(F)(F)F)C2
C 1.2866 0.9417 -2.0623
C 0.9996 0.9456 -0.5581
C 2.1378 1.6515 0.1871
C 3.3860 0.8024 0.0409
S 2.7940 -0.9090 0.1758
C 1.0098 -0.5204 -0.0496
C 0.1408 -0.8079 1.1965
C 0.5965 -2.0108 2.0385
C 0.3847 -3.3832 1.4168
O 1.0015 -3.5446 0.1463
C -1.3237 -1.0231 0.7840
C -2.1590 0.2082 0.4513
C -1.5878 1.0425 -0.6770
O -2.4757 2.1432 -1.0251
C -3.6789 1.8620 -1.5284
F -4.1087 2.9164 -2.2064
F -4.5953 1.5988 -0.5860
F -3.6693 0.8086 -2.3551
C -0.2899 1.7297 -0.2914
H 1.4655 1.9566 -2.4197
H 0.4441 0.5311 -2.6191
H 2.1574 0.3302 -2.2950
H 2.2887 2.6623 -0.1978
H 1.8754 1.7307 1.2447
H 4.1127 0.9884 0.8274
H 3.8663 0.9512 -0.9243
H 0.6750 -1.1858 -0.8453
H 0.2036 0.0634 1.8581
H 0.0306 -1.9947 2.9747
H 1.6462 -1.8911 2.3064
H 0.7379 -4.1477 2.1146
H -0.6735 -3.5707 1.2441
H 1.9512 -3.4542 0.2545
H -1.3428 -1.7106 -0.0666
H -1.8371 -1.5380 1.5993
H -3.1599 -0.1320 0.1891
H -2.2585 0.8503 1.3301
H -1.4572 0.4354 -1.5740
H -0.2247 2.6582 -0.8606
H -0.3498 2.0153 0.7614

Rotational constants (GHz): 0.572, 0.197, 0.165

C[C@]12CCS[C@H]1[C@@H](CCO)CC[C@H](OC(F)(F)F)C2, C13H21F3O2S

40
C[C@]12CCS[C@H]1[C@@H](CCO)CC[C@H](OC(F)(F)F)C2
C 0.8626 1.3406 -1.3609
C 0.0923 0.0357 -1.1851
C -0.5473 -0.3721 -2.5210
C -1.5172 -1.5210 -2.2574
S -2.2304 -1.2080 -0.6072
C -1.1468 0.2397 -0.2895
C -0.9623 0.5070 1.2049
C -2.3137 0.5992 1.9229
C -3.2923 1.5772 1.3091
O -2.6578 2.8519 1.2484
C -0.0525 -0.4746 1.9459
C 1.4316 -0.2521 1.6629
C 1.9552 -0.9533 0.4191
O 3.1220 -0.1903 -0.0164
C 4.2283 -0.8975 -0.2258
F 4.6633 -1.5243 0.8779
F 5.1836 -0.0793 -0.6349
F 4.0737 -1.8533 -1.1571
C 0.9851 -1.1318 -0.7375
H 0.1967 2.1145 -1.7456
H 1.6829 1.2095 -2.0665
H 1.2915 1.6981 -0.4275
H 0.2104 -0.6545 -3.2541
H -1.0952 0.4845 -2.9191
H -2.3153 -1.5616 -2.9939
H -1.0086 -2.4831 -2.2453
H -1.6661 1.1111 -0.6962
H -0.5020 1.4973 1.2739
H -2.1292 0.8979 2.9569
H -2.7849 -0.3873 1.9533
H -4.1907 1.6250 1.9296
H -3.5909 1.2462 0.3112
H -3.2815 3.4834 0.8881
H -0.2165 -0.3282 3.0148
H -0.3513 -1.5041 1.7306
H 1.6150 0.8173 1.5537
H 2.0360 -0.5795 2.5092
H 2.3054 -1.9489 0.6927
H 1.5780 -1.4600 -1.5937
H 0.3386 -1.9710 -0.4706

Rotational constants (GHz): 0.599, 0.196, 0.175

CC(C)[C@H]1CC[C@H](CN)[C@@H]2NCC[C@]21C, C13H26N2

41
CC(C)[C@H]1CC[C@H](CN)[C@@H]2NCC[C@]21C
C -1.1156 3.0328 0.9843
C 0.0781 2.0801 0.9926
C 0.9788 2.4729 2.1647
C -0.3080 0.5855 1.0979
C -1.6914 0.2390 0.5088
C -1.7615 0.2525 -1.0189
C -0.7552 -0.7097 -1.6614
C -1.2154 -2.1636 -1.5793
N -2.3123 -2.3679 -2.5266
C 0.6020 -0.3788 -1.0637
N 1.7491 -1.1286 -1.5740
C 2.8444 -0.8472 -0.6167
C 2.2258 -0.0487 0.5575
C 0.7278 -0.3866 0.4764
C 0.5533 -1.7760 1.1027
H -1.7255 2.8970 1.8795
H -1.7568 2.8990 0.1153
H -0.7618 4.0642 0.9818
H 0.6284 2.2417 0.0612
H 1.3800 3.4780 2.0296
H 0.3953 2.4691 3.0879
H 1.8137 1.7898 2.3012
H -0.3676 0.3669 2.1715
H -2.4424 0.9174 0.9118
H -1.9817 -0.7509 0.8652
H -2.7675 -0.0095 -1.3472
H -1.5560 1.2616 -1.3856
H -0.6892 -0.4777 -2.7302
H -0.3707 -2.8405 -1.7565
H -1.6010 -2.3922 -0.5872
H -2.6906 -3.3011 -2.4367
H -1.9692 -2.2833 -3.4751
H 0.7778 0.6651 -1.3539
H 1.5354 -2.1158 -1.5404
H 3.6264 -0.2671 -1.1049
H 3.2947 -1.7796 -0.2764
H 2.6727 -0.3121 1.5164
H 2.3911 1.0136 0.3887
H 1.1467 -2.5337 0.5898
H -0.4786 -2.1145 1.1123
H 0.8963 -1.7412 2.1379

Rotational constants (GHz): 0.801, 0.517, 0.377

CC(=O)OCSCS, C4H8O2S2

16
CC(=O)OCSCS
C -1.2648 0.9435 2.2145
C -0.6011 0.6979 0.8948
O -1.1745 0.5331 -0.1539
O 0.7354 0.6802 1.0260
C 1.4952 0.4397 -0.1684
S 1.7946 -1.2813 -0.5377
C 0.3666 -1.7307 -1.5642
S 0.0776 -0.7289 -3.0358
H -0.8395 1.8266 2.6843
H -1.0754 0.0966 2.8713
H -2.3310 1.0661 2.0661
H 2.4655 0.8826 0.0295
H 1.0240 0.9207 -1.0226
H -0.5404 -1.7569 -0.9713
H 0.5962 -2.7383 -1.9034
H -0.7285 0.1489 -2.4292

Rotational constants (GHz): 2.208, 0.920, 0.735

Cc1cccnc1C1CC1, C9H11N

21
Cc1cccnc1C1CC1
C -0.9580 1.8261 1.1367
C -0.4447 1.1787 -0.1182
C -0.4757 1.8573 -1.3300
C -0.0000 1.2473 -2.4832
C 0.4986 -0.0413 -2.3769
N 0.5398 -0.7169 -1.2281
C 0.0781 -0.1262 -0.1207
C 0.1414 -0.9297 1.1229
C 1.3026 -1.8758 1.3194
C -0.0537 -2.4247 1.0296
H -1.3127 2.8326 0.9242
H -1.7855 1.2613 1.5659
H -0.1800 1.8962 1.8967
H -0.8737 2.8633 -1.3673
H -0.0154 1.7551 -3.4361
H 0.8824 -0.5595 -3.2463
H -0.2414 -0.4543 2.0119
H 2.0216 -1.9025 0.5154
H 1.6962 -1.9745 2.3193
H -0.5991 -2.9022 1.8289
H -0.2209 -2.8104 0.0359

Rotational constants (GHz): 2.268, 1.160, 0.820